Vibrations (calculated, gas phase, harmonic)

CC(C)[C@@H]1CC[C@@H]2[C@H]1CCCN2CSc1ccnc2ccccc12, C21H28N2S:

Frequencies (harmonic, cm-1): 15, 20, 30, 53, 74, 98, 114, 130, 141, 160, 174, 207, 218, 224, 228, 244, 249, 299, 328, 332, 341, 374, 397, 400, 420, 424, 457, 461, 473, 484, 522, 531, 551, 569, 588, 631, 642, 645, 675, 760, 770, 794, 795, 823, 833, 842, 849, 860, 869, 880, 901, 910, 920, 931, 938, 960, 972, 974, 980, 988, 1000, 1002, 1005, 1030, 1041, 1044, 1056, 1072, 1091, 1102, 1121, 1145, 1155, 1166, 1171, 1177, 1185, 1200, 1203, 1220, 1226, 1234, 1242, 1245, 1282, 1284, 1293, 1303, 1308, 1315, 1322, 1328, 1340, 1345, 1351, 1358, 1365, 1382, 1392, 1394, 1397, 1405, 1406, 1412, 1422, 1428, 1451, 1476, 1485, 1490, 1493, 1493, 1497, 1500, 1510, 1512, 1516, 1519, 1538, 1608, 1612, 1661, 2921, 2964, 2980, 2989, 3007, 3017, 3026, 3029, 3029, 3038, 3048, 3049, 3069, 3078, 3086, 3090, 3096, 3097, 3101, 3106, 3114, 3118, 3156, 3182, 3191, 3203, 3211, 3224
Zero-point energy: 284.5 kcal/mol
Entropy at 298.15 K (vibrations below 60 cm^-1 counted as 60): 635.8 J/(mol K)
Rotational constants (GHz): 0.489, 0.099, 0.091

CC(C)[C@@H]1CC[C@@H]2[C@@H]3CCCCN[C@H]3CC[C@H](C)[C@H]2SC1, C19H35NS:

Frequencies (harmonic, cm-1): 36, 45, 56, 65, 85, 117, 133, 143, 171, 187, 197, 216, 234, 252, 258, 263, 275, 278, 294, 305, 318, 320, 338, 355, 376, 390, 418, 425, 451, 472, 498, 501, 515, 537, 551, 560, 640, 728, 768, 776, 790, 800, 802, 831, 842, 858, 870, 894, 900, 926, 928, 932, 950, 958, 968, 975, 989, 996, 1015, 1026, 1040, 1063, 1076, 1083, 1099, 1106, 1110, 1117, 1121, 1136, 1145, 1153, 1172, 1187, 1190, 1192, 1195, 1214, 1224, 1242, 1251, 1261, 1275, 1279, 1291, 1293, 1302, 1306, 1315, 1319, 1324, 1330, 1341, 1349, 1355, 1369, 1372, 1377, 1380, 1385, 1395, 1397, 1398, 1400, 1405, 1407, 1412, 1412, 1417, 1418, 1425, 1473, 1483, 1484, 1486, 1490, 1493, 1496, 1498, 1500, 1501, 1502, 1504, 1506, 1515, 1517, 1520, 2948, 2959, 2997, 3001, 3008, 3010, 3011, 3015, 3017, 3021, 3025, 3027, 3030, 3032, 3032, 3033, 3036, 3044, 3044, 3052, 3056, 3065, 3066, 3077, 3078, 3087, 3092, 3099, 3102, 3104, 3108, 3112, 3122, 3136, 3539
Zero-point energy: 325.6 kcal/mol
Entropy at 298.15 K (vibrations below 60 cm^-1 counted as 60): 624.6 J/(mol K)
Rotational constants (GHz): 0.526, 0.167, 0.152